Reaction enthalpies from bond strengths, calculated (gas phase, 298.15 K, bond dissociation enthalpies in kcal/mol, ±0.5 kcal/mol)

CCCCCC=O + O → O=CCO + CCCC: ΔH 11.6 kcal/mol
  broken: C-C in CCCCCC=O 82.6, O-H in O 118.6
  formed: C-O in O=CCO 88.3, C-H in CCCC 101.3

COC(=O)C(Cl)CO + BrBr → O=C(OCBr)C(Cl)CO + Br: ΔH -7.7 kcal/mol
  broken: C-H in COC(=O)C(Cl)CO 101.4, Br-Br in BrBr 46.0
  formed: C-Br in O=C(OCBr)C(Cl)CO 67.9, H-Br in Br 87.2

OCCSCC1CCC1 + ClCl → OCC(Cl)SCC1CCC1 + Cl: ΔH -29.1 kcal/mol
  broken: C-H in OCCSCC1CCC1 93.8, Cl-Cl in ClCl 57.8
  formed: C-Cl in OCC(Cl)SCC1CCC1 77.7, H-Cl in Cl 103.0